Vibrations of C=Cc1ccc(S)c(S(N)(=O)=O)c1NC, C9H12N2O2S2 (calculated, gas phase, harmonic)

Frequencies (harmonic, cm-1): 50, 61, 104, 108, 132, 144, 185, 204, 221, 263, 273, 288, 315, 327, 345, 355, 361, 398, 438, 475, 483, 528, 548, 592, 612, 647, 676, 694, 705, 793, 830, 844, 865, 883, 925, 934, 948, 974, 1038, 1055, 1072, 1112, 1140, 1155, 1167, 1189, 1196, 1241, 1279, 1302, 1324, 1378, 1406, 1443, 1463, 1488, 1507, 1518, 1556, 1597, 1602, 1630, 1675, 2688, 3011, 3107, 3149, 3150, 3169, 3190, 3207, 3242, 3478, 3565, 3615
Zero-point energy: 5.618 eV
Entropy at 298.15 K (vibrations below 60 cm^-1 counted as 60): 510.5 J/(mol K)
Rotational constants (GHz): 0.750, 0.409, 0.289